**Calculated enthalpies of isomers (gas phase, 298.15 K)**

**C10H19N2OP (±0.2 kcal/mol)**

| isomer | relative enthalpy (kcal/mol) |
| --- | --- |
| CP(C)[C@@H]1C[C@@H]2NCC[C@@H]2[C@H]1/C=N\O | 0.0 |
| CP(C)[C@@H]1C[C@@H]2NCC[C@@H]2[C@@H]1/C=N\O | 2.4 |
| CP(C)[C@@H]1C[C@@H]2NCC[C@H]2[C@H]1/C=N/O | 10.3 |
| CP(C)[C@@H]1C[C@@H]2NCC[C@H]2[C@@H]1/C=N/O | 10.9 |

**C11H15NSSi (±0.6 kcal/mol)**

| isomer | relative enthalpy (kcal/mol) |
| --- | --- |
| C=C[C@@H]([SiH3])S/C=C/c1ccc(N)cc1 | 0.0 |
| C=C[C@@H](S/C=C/[SiH3])c1ccc(N)cc1 | 1.6 |

**C3H3F2N5O (±0.5 kcal/mol)**

| isomer | relative enthalpy (kcal/mol) |
| --- | --- |
| NC(=O)C(F)(F)c1nnn[nH]1 | 0.0 |
| O/N=C/c1nnn(C(F)F)n1 | 51.0 |

**C7H9NO2S2 (±0.2 kcal/mol)**

| isomer | relative enthalpy (kcal/mol) |
| --- | --- |
| CS(=O)(=O)[N@@]1C[C@@H]1c1cccs1 | 0.0 |
| CS(=O)(=O)[N@@]1C[C@H]1c1cccs1 | 3.5 |

**C12H10F3NO2 (±0.3 kcal/mol)**

| isomer | relative enthalpy (kcal/mol) |
| --- | --- |
| O=[N+]([O-])c1ccc(/C=C(\C2CC2)C(F)(F)F)cc1 | 0.0 |
| O=[N+]([O-])c1ccc(/C=C(/C2CC2)C(F)(F)F)cc1 | 2.5 |

**C11H13BrF3P (±0.7 kcal/mol)**

| isomer | relative enthalpy (kcal/mol) |
| --- | --- |
| CP(C)[C@@H](Br)Cc1ccc(C(F)(F)F)cc1 | 0.0 |
| CP(C)C[C@@H](Br)c1ccc(C(F)(F)F)cc1 | 0.3 |